Computed bonds broken and formed (gas phase, 298.15 K, bond dissociation enthalpies in kcal/mol, ±0.5 kcal/mol):

C=CCC(C)CN(C)C + BrBr -> C=CCBr + CC(Br)CN(C)C; broken C-C in C=CCC(C)CN(C)C 73.4, Br-Br in BrBr 46.0; formed C-Br in C=CCBr 56.1, C-Br in CC(Br)CN(C)C 70.8; ΔH 119.4 - 126.9 = -7.5 kcal/mol

SCOCCc1ccccc1 + Cl -> SCOC(Cl)Cc1ccccc1 + [H][H]; broken C-H in SCOCCc1ccccc1 96.0, Cl-H in Cl 103.0; formed C-Cl in SCOC(Cl)Cc1ccccc1 85.1, H-H in [H][H] 104.1; ΔH 199.0 - 189.2 = 9.8 kcal/mol

COC(=O)NC[N+](=O)[O-] + OO -> COO + O=C(O)NC[N+](=O)[O-]; broken O-C in COC(=O)NC[N+](=O)[O-] 102.7, O-O in OO 50.1; formed O-O in COO 44.1, C-O in O=C(O)NC[N+](=O)[O-] 111.7; ΔH 152.8 - 155.8 = -3.0 kcal/mol